## Tautomeric equilibria (computed, gas phase, 298.15 K, from a machine-learned potential, ±0.4 kcal/mol)

tautomer A: tautomer B | ΔH (A to B) (kcal/mol) | ΔG (A to B) (kcal/mol) | B at equilibrium (%)
[O-][N+](O)=Cn1cccn1: O=[N+]([O-])Cn1cccn1 | -11.0 | -11.2 | >99
O=C1C=C([N+](=O)[O-])SC1: O=[N+]([O-])c1cc(O)cs1 | -3.1 | -2.7 | 99
O=[N+]([O-])c1c[nH]nn1: O=[N+]([O-])c1cn[nH]n1 | -2.9 | -2.9 | >99
O=[N+]([O-])C1C=NN=N1: O=[N+]([O-])c1cn[nH]n1 | -30.6 | -30.0 | >99
[O-][N+](O)=C1C=NN=N1: O=[N+]([O-])c1cn[nH]n1 | -26.3 | -26.6 | >99
O=[N+]([O-])c1cnn[nH]1: O=[N+]([O-])c1cn[nH]n1 | -4.0 | -4.1 | >99
O=[N+]([O-])c1cn[nH]n1: O=[N+]([O-])c1cnn[nH]1 | 4.0 | 4.1 | <1
[O-][N+](O)=C1C=NN=N1: O=[N+]([O-])c1cnn[nH]1 | -22.3 | -22.5 | >99
O=[N+]([O-])C1C=NN=N1: O=[N+]([O-])c1cnn[nH]1 | -26.6 | -25.9 | >99
O=[N+]([O-])c1c[nH]nn1: O=[N+]([O-])c1cnn[nH]1 | 1.1 | 1.2 | 12
O=[N+]([O-])c1nc[nH]n1: O=[N+]([O-])c1ncn[nH]1 | -0.6 | -0.4 | 67
[O-][N+](O)=C1N=CN=N1: O=[N+]([O-])c1ncn[nH]1 | -24.9 | -25.2 | >99
O=[N+]([O-])C1N=CN=N1: O=[N+]([O-])c1ncn[nH]1 | -29.1 | -28.6 | >99
O=[N+]([O-])c1nnc[nH]1: O=[N+]([O-])c1ncn[nH]1 | -5.5 | -5.4 | >99
O=[N+]([O-])c1nnn[nH]1: O=[N+]([O-])c1nn[nH]n1 | -1.6 | -1.7 | 95
[O-][N+](O)=C1N=NN=N1: O=[N+]([O-])c1nn[nH]n1 | -25.1 | -25.3 | >99
O=[N+]([O-])c1nn[nH]n1: O=[N+]([O-])c1nnn[nH]1 | 1.6 | 1.7 | 5
[O-][N+](O)=C1N=NN=N1: O=[N+]([O-])c1nnn[nH]1 | -23.4 | -23.6 | >99
O=C1CSN=C1[N+](=O)[O-]: O=[N+]([O-])c1nscc1O | -16.5 | -15.3 | >99